Vibrations (computed, gas phase, harmonic):

c1cc2c3c(ncc2o1)CCC3, C10H9NO

Frequencies (harmonic, cm-1): 115, 149, 207, 240, 264, 340, 458, 482, 504, 563, 600, 622, 646, 692, 754, 788, 802, 858, 885, 892, 897, 918, 925, 972, 1022, 1045, 1061, 1082, 1154, 1172, 1198, 1227, 1241, 1256, 1291, 1299, 1324, 1343, 1356, 1377, 1450, 1480, 1490, 1491, 1510, 1565, 1635, 1655, 3027, 3037, 3058, 3088, 3110, 3120, 3190, 3262, 3284
Zero-point energy: 106.5 kcal/mol
Entropy at 298.15 K (vibrations below 60 cm^-1 counted as 60): 378.6 J/(mol K)
Rotational constants (GHz): 2.137, 0.794, 0.588

O=C(Nc1ccc[nH]1)N[C@@H]1COCC[C@@H]2CCCC[C@@H]21, C15H23N3O2

Frequencies (harmonic, cm-1): 22, 32, 46, 72, 74, 116, 129, 147, 173, 205, 213, 263, 284, 286, 298, 314, 329, 354, 375, 390, 426, 448, 475, 483, 522, 545, 586, 612, 636, 640, 665, 717, 759, 762, 763, 767, 816, 824, 841, 857, 862, 886, 900, 915, 921, 954, 974, 986, 1015, 1024, 1042, 1044, 1054, 1060, 1086, 1098, 1106, 1118, 1135, 1149, 1151, 1167, 1181, 1192, 1224, 1241, 1253, 1273, 1279, 1290, 1295, 1309, 1314, 1328, 1343, 1346, 1363, 1369, 1371, 1385, 1390, 1392, 1404, 1411, 1426, 1427, 1432, 1460, 1478, 1489, 1495, 1498, 1508, 1513, 1517, 1528, 1539, 1568, 1660, 1735, 2995, 3004, 3009, 3011, 3016, 3019, 3022, 3028, 3035, 3066, 3071, 3071, 3077, 3080, 3086, 3090, 3096, 3246, 3261, 3284, 3611, 3624, 3659
Zero-point energy: 236.7 kcal/mol
Entropy at 298.15 K (vibrations below 60 cm^-1 counted as 60): 572.4 J/(mol K)
Rotational constants (GHz): 0.851, 0.141, 0.131

O=C(Nc1ccc[nH]1)N[C@@H]1COCC[C@@H]2CCCC[C@H]21, C15H23N3O2

Frequencies (harmonic, cm-1): 20, 42, 48, 80, 90, 108, 120, 162, 180, 203, 224, 277, 278, 294, 311, 347, 375, 379, 425, 431, 472, 493, 519, 556, 564, 588, 594, 617, 641, 669, 691, 701, 720, 765, 776, 779, 812, 840, 847, 852, 860, 868, 901, 903, 944, 952, 971, 983, 996, 1022, 1035, 1042, 1049, 1077, 1085, 1100, 1104, 1128, 1133, 1143, 1152, 1168, 1182, 1203, 1220, 1230, 1254, 1276, 1287, 1293, 1302, 1306, 1319, 1328, 1335, 1345, 1357, 1371, 1376, 1387, 1392, 1398, 1401, 1404, 1414, 1425, 1426, 1467, 1484, 1491, 1493, 1497, 1498, 1509, 1514, 1519, 1527, 1591, 1681, 1727, 2993, 3007, 3015, 3021, 3024, 3034, 3035, 3038, 3044, 3045, 3070, 3076, 3078, 3086, 3099, 3102, 3106, 3245, 3259, 3282, 3474, 3612, 3633
Zero-point energy: 237.5 kcal/mol
Entropy at 298.15 K (vibrations below 60 cm^-1 counted as 60): 560.4 J/(mol K)
Rotational constants (GHz): 0.504, 0.229, 0.219

O=C(Nc1ccc[nH]1)N[C@@H]1COCC[C@H]2CCCC[C@@H]21, C15H23N3O2

Frequencies (harmonic, cm-1): 21, 32, 56, 63, 74, 101, 108, 126, 175, 196, 238, 267, 284, 300, 313, 324, 331, 349, 374, 383, 415, 431, 449, 469, 520, 528, 579, 587, 640, 666, 700, 718, 731, 759, 767, 775, 814, 829, 861, 861, 878, 887, 900, 906, 922, 964, 979, 984, 998, 1025, 1037, 1044, 1052, 1075, 1079, 1088, 1106, 1112, 1144, 1146, 1147, 1172, 1178, 1196, 1224, 1232, 1247, 1274, 1276, 1290, 1299, 1308, 1313, 1329, 1336, 1344, 1357, 1373, 1382, 1387, 1390, 1395, 1401, 1406, 1412, 1424, 1427, 1459, 1473, 1490, 1491, 1496, 1500, 1508, 1514, 1528, 1538, 1567, 1659, 1734, 2978, 3003, 3009, 3013, 3014, 3017, 3019, 3021, 3023, 3061, 3068, 3068, 3076, 3076, 3078, 3081, 3101, 3246, 3260, 3283, 3624, 3643, 3656
Zero-point energy: 236.5 kcal/mol
Entropy at 298.15 K (vibrations below 60 cm^-1 counted as 60): 576.8 J/(mol K)
Rotational constants (GHz): 0.645, 0.162, 0.149

O=C(Nc1ccc[nH]1)N[C@@H]1COCC[C@H]2CCCC[C@H]21, C15H23N3O2

Frequencies (harmonic, cm-1): 23, 36, 46, 64, 87, 120, 124, 162, 178, 209, 232, 270, 279, 288, 308, 310, 342, 368, 374, 401, 440, 460, 489, 510, 544, 570, 588, 615, 641, 666, 702, 717, 743, 759, 773, 781, 812, 822, 841, 860, 864, 887, 889, 901, 926, 940, 977, 982, 996, 1009, 1040, 1044, 1053, 1061, 1087, 1088, 1106, 1111, 1133, 1141, 1146, 1160, 1167, 1191, 1216, 1231, 1258, 1267, 1269, 1279, 1291, 1308, 1312, 1326, 1336, 1343, 1358, 1364, 1371, 1386, 1388, 1396, 1403, 1410, 1416, 1425, 1426, 1457, 1483, 1492, 1497, 1498, 1509, 1513, 1521, 1528, 1534, 1568, 1659, 1727, 3006, 3008, 3017, 3022, 3024, 3028, 3030, 3036, 3044, 3065, 3067, 3069, 3075, 3077, 3083, 3097, 3103, 3246, 3260, 3283, 3615, 3620, 3658
Zero-point energy: 236.9 kcal/mol
Entropy at 298.15 K (vibrations below 60 cm^-1 counted as 60): 567.7 J/(mol K)
Rotational constants (GHz): 0.639, 0.170, 0.152

C=CCOCC(F)(F)F, C5H7F3O

Frequencies (harmonic, cm-1): 30, 60, 101, 144, 209, 281, 349, 390, 449, 458, 537, 553, 658, 681, 846, 922, 959, 963, 974, 1018, 1032, 1138, 1193, 1196, 1221, 1309, 1316, 1320, 1350, 1387, 1441, 1464, 1491, 1511, 1693, 3050, 3056, 3114, 3124, 3142, 3166, 3238
Zero-point energy: 75.1 kcal/mol
Entropy at 298.15 K (vibrations below 60 cm^-1 counted as 60): 399.2 J/(mol K)
Rotational constants (GHz): 3.118, 0.903, 0.837